# Calculated bond strengths of CS(=O)(=O)C(N)C(=O)OC[N+](=O)[O-] (isolated molecules, 298.15 K, some bonds left out, from a machine-learned potential, ±0.6 kcal/mol)

bond	radicals formed	bond dissociation enthalpy (kcal/mol)
C-S	C[S](=O)=O + N[CH]C(=O)OC[N+](=O)[O-]	48.5
C-N	[CH2]OC(=O)C(N)S(C)(=O)=O + O=[N+][O-]	58.3
C-H	CS(=O)(=O)[C](N)C(=O)OC[N+](=O)[O-] + hydrogen atom, [H]	79.1
C-C	CS(=O)(=O)[CH]N + O=[C]OC[N+](=O)[O-]	83.4
C-N	CS(=O)(=O)[CH]C(=O)OC[N+](=O)[O-] + amino radical, [NH2]	87.9
C-O	CS(=O)(=O)C(N)C([O])=O + [CH2][N+](=O)[O-]	89.3
C-O	CS(=O)(=O)C(N)[C]=O + [O]C[N+](=O)[O-]	99.6
C-H	CS(=O)(=O)C(N)C(=O)O[CH][N+](=O)[O-] + hydrogen atom, [H]	100.7
N-H	CS(=O)(=O)C([NH])C(=O)OC[N+](=O)[O-] + hydrogen atom, [H]	104.4
C-H	[CH2]S(=O)(=O)C(N)C(=O)OC[N+](=O)[O-] + hydrogen atom, [H]	104.7